## Isomers of C12H19N3OS, computed (isolated molecules, 298.15 K, machine-learned potential, ±1.1 kJ/mol)

| isomer | enthalpy above the lowest of these (kJ/mol) |
| --- | --- |
| CC(C)(CC#N)/C(=N\O)[C@H]1CN[C@H]2CCS[C@H]21 | 14 |
| CC(C)(CC#N)/C(=N/O)[C@H]1CN[C@@H]2CCS[C@@H]21 | 0 |
| CC(C)(CC#N)/C(=N/O)[C@H]1CN[C@@H]2CCS[C@H]21 | 58 |
| CC(C)(CC#N)/C(=N/O)[C@H]1CN[C@H]2CCS[C@H]21 | 19 |